Geometry, computed (isolated molecules, Å, at the energy minimum)

28
C10H18
H 2.824 -1.340 2.763
C 0.171 1.110 0.473
H 2.224 1.033 3.274
C 1.855 -0.935 2.474
C -1.365 -0.400 -3.324
C -1.228 0.815 0.121
H -2.731 -0.072 -1.009
H -1.970 1.248 0.785
H -0.182 -2.671 -2.366
C -0.768 -2.139 -1.615
H 0.202 -0.252 -1.880
H 1.127 -1.232 3.230
C 0.568 1.152 1.930
C -0.816 -0.642 -1.921
H -1.383 0.662 -3.564
H -0.760 -0.912 -4.072
H -2.386 -0.781 -3.402
H 1.424 2.906 0.886
H -0.241 0.971 2.628
C -1.659 0.068 -0.901
H 0.932 0.730 -0.194
H -1.775 -2.559 -1.613
H -0.327 -2.323 -0.636
C 1.901 0.581 2.334
C 0.493 2.425 1.151
H 1.559 -1.398 1.532
H -0.333 3.097 1.336
H 2.643 0.861 1.582

Structure: CC[C@H]1C[C@@H]1/C=C\C(C)C

25
C9H14O2
H 1.846 -1.337 -0.953
C 0.300 -0.354 -2.177
H 0.922 0.931 -0.590
C 0.584 1.017 -1.624
H 1.410 1.459 -2.187
H -1.026 -2.074 -1.843
H 1.076 -1.264 1.054
C -0.773 -1.118 0.074
C -0.469 -0.664 2.502
H -1.450 1.519 -1.092
H -1.547 -0.499 2.507
C -0.635 1.927 -1.690
H -0.272 -1.442 3.243
C -0.347 -1.422 -1.309
C 0.018 -1.055 1.145
H 0.181 1.763 4.457
H -1.830 -0.899 0.200
H -0.406 2.923 -1.313
C 0.196 0.592 3.004
H -0.993 2.029 -2.715
O -0.292 0.959 4.208
C 1.099 -1.533 -1.708
H 1.363 -2.303 -2.416
H -0.012 -0.369 -3.215
O 1.056 1.213 2.438

Structure: CC[C@H]1C[C@H]1/C=C/CC(=O)O

25
C9H14O2
H 0.099 -1.117 1.249
C -1.853 0.461 -2.160
C -1.279 -0.407 -1.074
C -0.446 -1.595 -1.443
H -0.254 -1.762 -2.493
H -2.006 1.473 -1.778
H -0.520 -2.490 -0.844
H 2.351 0.777 0.416
H -1.121 0.541 -2.968
H -3.909 -0.169 -1.914
O 2.574 2.393 2.587
H -3.569 0.545 -3.489
H 0.793 0.243 -1.455
C 2.443 1.336 3.144
O 2.513 1.210 4.487
H -3.016 -1.090 -3.119
H 3.185 -0.517 2.532
C -3.163 -0.093 -2.705
C 0.203 -0.387 -0.802
H -1.906 -0.524 -0.197
C 0.685 -0.487 0.584
C 2.224 0.004 2.477
C 1.764 0.135 1.061
H 2.687 2.096 4.829
H 1.524 -0.578 3.074

Structure: CC[C@H]1C[C@@H]1/C=C/CC(=O)O